**Computed effects of one substituent (gas phase, 298.15 K, machine-learned potential, ±0.5 kcal/mol)**

**Bond dissociation enthalpy**

substituent	molecule	product	bond dissociation enthalpy (kcal/mol)
carboxy	O=C(O)CC(=O)Cc1cccs1	O=[C]CC(=O)O + [CH2]c1cccs1	71.0
trimethylsilyl	C[Si](C)(C)CC(=O)Cc1cccs1	C[Si](C)(C)C[C]=O + [CH2]c1cccs1	68.4
cyclopropyl	O=C(Cc1cccs1)CC1CC1	O=[C]CC1CC1 + [CH2]c1cccs1	68.8
4-aminophenyl	Nc1ccc(CC(=O)Cc2cccs2)cc1	Nc1ccc(C[C]=O)cc1 + [CH2]c1cccs1	69.9
H	CC(=O)Cc1cccs1	C[C]=O + [CH2]c1cccs1	68.1

substituent	molecule	product	bond dissociation enthalpy (kcal/mol)
methoxy	COC1CN(C)CCO1	COC1CN(C)[CH]CO1 + [H]	93.2
tert-butyl	CN1CCOC(C(C)(C)C)C1	CN1[CH]COC(C(C)(C)C)C1 + [H]	93.0
cyano	CN1CCOC(C#N)C1	CN1[CH]COC(C#N)C1 + [H]	93.4
dimethylamino	CN1CCOC(N(C)C)C1	CN1[CH]COC(N(C)C)C1 + [H]	93.1
carbamoyl	CN1CCOC(C(N)=O)C1	CN1[CH]COC(C(N)=O)C1 + [H]	92.9

**Proton affinity**

substituent	molecule	product	proton affinity (kcal/mol)
hydroxy	CC(=O)c1cc(O)n[nH]1	CC(=O)c1cc(O)[nH+][nH]1	210.0
phenyl	CC(=O)c1cc(-c2ccccc2)n[nH]1	CC(=O)c1cc(-c2ccccc2)[nH+][nH]1	215.8
trifluoromethyl	CC(=O)c1cc(C(F)(F)F)n[nH]1	CC(=O)c1cc(C(F)(F)F)[nH+][nH]1	200.1
fluoro	CC(=O)c1cc(F)n[nH]1	CC(=O)c1cc(F)[nH+][nH]1	202.4
bromo	CC(=O)c1cc(Br)n[nH]1	CC(=O)c1cc(Br)[nH+][nH]1	206.6